**Geometry, computed (gas phase, Å, at the energy minimum)**

30
C11H8N6O4S
H 3.9762 2.8394 -2.2320
S -1.0170 2.3909 -2.8662
C -1.3846 -0.4828 1.6673
H 4.1227 0.3409 -0.4296
H -1.9735 -4.7791 2.1764
O 2.4135 -0.8538 0.3349
O -1.7233 -2.7921 1.9663
H -3.5030 -3.8570 2.0807
O 1.7787 3.0328 -1.9914
N -1.1429 1.8590 1.3375
N -0.2396 -0.7506 1.0749
C 3.6639 1.1406 -0.9875
C 4.3907 2.0183 -1.6758
C -2.2288 -1.5972 2.2196
C 1.7488 0.0852 -0.0148
H -1.9440 -0.9171 -2.7730
C -1.8435 0.8351 1.7999
H -2.5442 -3.8190 3.5718
C 0.1359 1.3880 -2.1136
N -2.0268 1.1275 -3.1501
N 0.0159 1.5946 0.7307
N -0.2311 0.1302 -2.0898
C 0.4022 0.3313 0.6195
C -1.4533 0.0394 -2.6828
O -3.2518 -1.3777 2.8195
H -2.7832 1.0563 2.2831
H 5.4614 1.8872 -1.6571
N 2.2462 1.0772 -0.8818
C -2.4966 -3.8839 2.4885
C 1.4312 1.9363 -1.6249

Structure: C=CN(C(=O)c1nncc(C(=O)OC)n1)C(=O)c1ncns1

36
C10H13N8O3PS
N 1.6420 1.2966 -0.3750
C 1.7019 1.3294 -1.6890
N 2.9219 1.1224 0.0459
C 0.6755 1.5480 -2.7431
H 1.4506 0.1016 1.9288
C -1.8012 0.6578 1.4156
C 1.2824 -3.5071 2.9952
C 1.4036 -0.7502 2.6043
H 2.0804 -3.4638 3.7380
H -3.3542 1.6320 -2.1891
O 1.0641 1.6867 -3.8895
H -2.0835 0.3857 2.4201
C -1.3605 -0.2891 0.5104
H -2.2153 2.7712 1.5669
N -1.4923 2.2922 -0.2961
H 0.4323 -2.5952 -0.3115
N 2.9817 1.1815 -2.0522
H 2.2280 -0.6568 3.3125
P 1.6851 -2.3014 1.6841
C -2.9127 1.9063 -3.1348
N -0.6317 1.6275 -2.3639
S -1.2720 -2.0199 0.9493
O -2.0929 -2.7067 0.0119
H -1.1558 2.2090 -4.2872
C -1.8639 1.9629 0.9399
N 0.2672 -2.4170 0.6686
O -1.5141 -2.0827 2.3537
H 0.3279 -3.2931 3.4710
H 0.4641 -0.7580 3.1545
N 3.7333 1.0515 -0.9589
H -3.5722 2.1679 -3.9460
H 3.3672 1.1855 -2.9825
C -1.5988 1.9419 -3.3414
C -1.0582 1.2888 -1.0480
H 1.2663 -4.5100 2.5724
N -0.9959 0.0044 -0.7347

Structure: C=CN(C(=O)c1nnn[nH]1)c1nccc(S(=O)(=O)NP(C)C)n1

23
C8H7N7O
H -0.0880 0.6581 4.2545
N 1.6176 -0.6773 -2.8334
H 2.1037 0.8824 -4.2274
C 1.8986 0.5951 -3.2134
C -0.7887 -1.5255 0.7676
N 0.6337 0.4471 0.9495
H -3.4428 -1.9928 -1.0217
C -0.5025 -0.2107 0.4023
N 1.8952 1.4458 -2.2058
O 2.2931 1.9690 0.5297
H -0.1507 -2.0563 1.4608
N -1.2473 0.4786 -0.4441
H 1.6528 1.1239 2.6313
C 0.7073 0.6956 2.3395
C -2.2935 -0.1744 -0.9591
H -2.9074 0.3665 -1.6655
N -1.8412 -2.1634 0.2729
N 1.4193 -0.6327 -1.5495
C -2.5898 -1.4805 -0.5998
H -1.2275 0.0475 2.9308
C -0.2656 0.4474 3.2126
N 1.5838 0.6431 -1.1972
C 1.5402 1.1135 0.1655

Structure: C=CN(C(=O)n1ncnn1)c1cnccn1

18
C6H7N3O2
N -0.2275 -0.4844 -0.4383
N 0.1799 0.8639 2.7562
C -2.4516 -1.1497 0.3247
C -1.4241 -1.2386 -0.5151
H 1.7847 1.2807 -1.4938
H -3.3105 -1.7770 0.1512
H -2.4698 -0.4911 1.1788
C -0.0013 0.3502 0.6377
C 0.4167 1.8719 1.9679
O -0.0912 -0.1795 1.8625
H -1.4182 -1.8968 -1.3678
H 2.4286 0.0404 -0.4293
H 0.6661 2.8402 2.3650
C 1.9604 0.2123 -1.3964
N 0.3040 1.6099 0.6265
H 2.6106 -0.1308 -2.1932
O 0.3783 -1.1855 -2.5064
C 0.6648 -0.5362 -1.5302

Structure: C=CN(C(C)=O)c1ncno1

48
C13H25BN6O3
N -2.9778 -0.5532 1.2690
H 0.3903 2.2726 2.3447
N 0.4114 -0.3672 -1.4750
C 0.4767 -0.2959 0.0099
C -5.3411 0.2830 1.2271
H 0.7616 0.3105 -3.3694
C -4.0297 -0.0079 0.5917
H -1.4027 2.6814 -3.9209
C -0.1621 -1.8950 -3.3003
H -0.7422 2.0760 -1.6677
H -5.7660 -0.6238 1.6534
O 4.5636 -1.0600 1.4464
O 1.6699 1.5836 -2.0416
N -3.7832 0.2494 -0.6808
C 1.8775 0.7173 2.4479
H -0.2767 0.6729 2.5715
H -0.7023 1.5005 0.2874
H -0.1595 -2.9193 -3.6367
H 1.0221 1.7886 0.0468
H -0.5243 -1.1405 -3.9830
N -0.6094 1.5341 -2.5159
H -0.5861 -2.1837 0.1937
H -6.0277 0.6869 0.4885
C 0.5816 0.7366 -2.3857
H -0.5566 -1.2506 1.6630
C -2.0335 -0.6408 0.3452
O 3.9012 -1.6676 3.5977
H 2.6423 1.3580 1.9967
C 0.5009 1.2295 2.0443
H -5.2205 1.0035 2.0343
H 0.5707 -2.4475 -1.4298
C 0.2747 -1.6218 -2.0620
C 1.8453 -0.8287 0.4690
H 2.6099 -0.2481 -0.0520
N -2.5039 -0.1768 -0.8232
H -2.0029 -0.0010 -1.6838
C 2.1026 -0.7308 1.9754
B 3.5632 -1.1869 2.3615
H 3.1555 -1.7424 4.1924
H 2.4843 1.1179 -2.2467
C 0.2984 1.1389 0.5326
H 1.3869 -1.3682 2.5086
N -0.4750 2.3849 -3.6555
C -0.6598 -1.1696 0.5848
H 0.0771 3.2040 -3.4282
H 1.9618 -1.8628 0.1357
H 2.0027 0.7900 3.5303
H 5.4109 -1.3297 1.8083

Structure: C=CN([C@H](O)NN)[C@]1(Cc2nc(C)n[nH]2)CCC[C@H](B(O)O)C1

38
C16H17N3O2
H -2.8467 -1.3129 -0.0847
H -2.0726 1.7524 -2.9549
H 2.3338 -1.2574 3.5187
O 2.7313 -1.6266 0.1840
N -4.8786 -0.5031 -1.3744
H 0.2611 -1.4133 1.5522
H -4.3530 0.9656 -2.7087
C 2.2129 -0.5727 0.5128
C 0.1216 0.1911 -0.8208
H -6.6924 -0.9144 -1.4093
C 0.5140 1.9648 -2.4938
H 0.9986 -2.8499 -0.1619
H -1.3535 -2.0239 1.3621
C -0.3625 1.0722 -1.8334
H 2.5132 2.6876 -2.6829
C -4.0311 0.2693 -1.9377
N 2.3183 -0.0747 1.7896
C -0.4469 -1.7750 0.8105
H 3.7612 -0.2294 3.2866
C 2.3346 1.1636 -1.1659
C -1.7343 1.0706 -2.1842
C 1.5087 0.2828 -0.5011
H 3.5282 -1.6756 2.2719
O -6.1556 -0.2869 -1.8980
H 0.1073 2.6133 -3.2584
C -2.6213 0.2338 -1.5600
C 1.5842 1.5063 3.4682
H -0.5263 -3.3268 -0.5080
H 3.3827 1.1986 -0.8995
C -2.1391 -0.6493 -0.5635
C 1.6357 1.0690 2.2070
H 1.0284 2.4046 3.6829
C 1.8440 2.0091 -2.1742
N 0.0809 -3.0084 0.2357
H 1.1267 1.5995 1.4175
H 2.0740 1.0055 4.2881
C 3.0310 -0.8586 2.7806
C -0.8184 -0.7007 -0.1931

Structure: C=CN(C)C(=O)c1cccc2cc(/C=N/O)cc(CN)c12